# Isomers, calculated (gas phase, 298.15 K)

## C7H12N2O2 (±0.9 kJ/mol)

isomer	enthalpy above the lowest of these (kJ/mol)
O=[N+]([O-])[C@]12CC[C@@H]1CCNC2	51.0
O=[N+]([O-])[C@]12CC[C@H]1CCNC2	0.0

## C10H10O4S (±1 kJ/mol)

isomer	enthalpy above the lowest of these (kJ/mol)
O=C(O)CCOC(=O)/C=C/c1cccs1	0.0
O=C(O)CCOC(=O)/C=C\c1cccs1	17.5

## C13H14BN3O5 (±4 kJ/mol)

isomer	enthalpy above the lowest of these (kJ/mol)
C#C[C@]1(NO)CN(C(C)=O)c2c1ccnc2B(O)OC(C)=O	169.4
C#CNC(=O)[C@]1(C(=O)OC)CCc2c(ncnc2B(O)O)C1	0.0

## C13H18ClN (±3 kJ/mol)

isomer	enthalpy above the lowest of these (kJ/mol)
CNC[C@]1(Cl)CCc2cccc(C)c2C1	0.0
CC(C)[C@](Cl)(NC1CC1)c1ccccc1	108.8

## C16H23NO (±1.2 kJ/mol)

isomer	enthalpy above the lowest of these (kJ/mol)
C=C[C@H](N/C=C\C(C)(C)C)c1ccc(OC)cc1	11.5
C=C[C@H](N/C=C/C(C)(C)C)c1ccc(OC)cc1	0.0

## C10H16ClF4N3O3S (±1.3 kJ/mol)

isomer	enthalpy above the lowest of these (kJ/mol)
CS(=O)(=O)[C@]12CCC[C@H]1[C@@](F)(Cl)[C@@H](N)[C@H](NO)N2C(F)(F)F	0.0
CS(=O)(=O)[C@]12CCC[C@@H]1[C@](F)(Cl)[C@H](N)[C@H](NO)N2C(F)(F)F	46.2
CS(=O)(=O)[C@]12CCC[C@H]1[C@@](F)(Cl)[C@H](N)[C@@H](NO)N2C(F)(F)F	10.2
CS(=O)(=O)[C@]12CCC[C@H]1[C@](F)(Cl)[C@@H](N)[C@@H](NO)N2C(F)(F)F	21.6